## Electron affinities of radicals, calculated (gas phase, 298.15 K, ±2 kJ/mol)

| radical | anion | electron affinity (kJ/mol) |
| --- | --- | --- |
| C[CH]C(=O)C(C)=O | C[CH-]C(=O)C(C)=O | 202 |
| [CH2]C(=O)C(=O)CC | [CH2-]C(=O)C(=O)CC | 221 |
| CS[CH]C(=O)CS(C)(=O)=O | CS[CH-]C(=O)CS(C)(=O)=O | 237 |
| CSCC(=O)[CH]S(C)(=O)=O | CSCC(=O)[CH-]S(C)(=O)=O | 320 |
| [CH2]S(=O)(=O)CC(=O)CSC | [CH2-]S(=O)(=O)CC(=O)CSC | 252 |
| [O]N=Cc1cc(B(O)O)nnn1 | [O-]N=Cc1cc(B(O)O)nnn1 | 267 |
| [O]B(O)c1cc(C=NO)nnn1 | [O-]B(O)c1cc(C=NO)nnn1 | 398 |